A distorted molecule: computed positions (Å), displacements from the relaxed shape (Å), forces (kcal/mol/Å, ±0.2) and work on the way back, half of force times distance (kcal/mol); atoms in the order of the SMILES, hydrogens last

FC(F)(F)OCOC(=S)C[C@@H]1CO1

atom x y z dx dy dz Fx Fy Fz work
F1 -3.251 1.620 0.857 -0.010 -0.018 0.028 -1.7 -6.0 -3.9 0.0
C2 -2.109 1.106 1.285 -0.007 -0.046 0.009 3.5 36.8 -36.7 1.0
F3 -1.995 -0.128 0.813 0.001 -0.013 -0.059 -2.2 -2.9 14.4 0.4
F4 -2.127 1.153 2.587 0.016 0.023 -0.024 0.4 -20.0 24.8 0.5
O5 -1.117 1.922 0.793 -0.009 -0.011 -0.013 -14.0 -12.5 1.3 -0.1
C6 0.149 1.684 1.299 -0.038 0.006 -0.008 25.0 -7.5 26.9 0.6
O7 0.780 0.539 0.704 0.012 -0.011 0.007 -5.4 16.3 -4.7 0.1
C8 1.301 0.677 -0.544 0.005 -0.004 -0.002 -5.3 8.5 3.1 0.0
S9 1.412 2.059 -1.419 0.020 0.000 -0.027 -1.9 -12.8 11.1 0.2
C10 1.699 -0.687 -1.035 -0.032 -0.019 -0.004 30.9 36.9 10.8 0.9
C11 0.542 -1.378 -1.546 0.004 0.048 0.019 -35.2 -66.2 -0.4 1.7
C12 -0.282 -2.265 -0.686 -0.002 -0.011 0.000 38.2 11.9 -7.0 0.1
O13 0.709 -2.842 -1.597 0.039 0.000 -0.011 -19.7 23.4 15.5 0.5
H14 0.715 2.586 1.080 -0.044 0.015 -0.003 1.8 -3.2 -0.8 0.1
H15 0.160 1.456 2.404 0.005 0.004 0.037 -4.4 5.7 -29.3 0.5
H16 2.139 -1.241 -0.218 -0.019 -0.005 -0.013 2.8 -5.0 4.9 0.0
H17 2.431 -0.519 -1.812 -0.042 0.024 0.003 5.0 -5.2 -4.6 0.2
H18 0.083 -1.019 -2.437 0.002 -0.014 0.018 -5.2 10.1 -11.4 0.2
H19 -0.035 -2.305 0.376 -0.017 0.014 0.015 0.7 -3.3 -7.4 0.1
H20 -1.304 -2.430 -0.931 0.012 0.005 0.004 -13.2 -5.0 -6.5 0.1

Sum of the work: 7.1 kcal/mol. Energy above the relaxed shape: 7.0 kcal/mol